## Conformers (computed, gas phase, atoms numbered as in the SMILES, hydrogens last, from a machine-learned potential, ±0.1 kcal/mol)

### O=C(O)NS

| conformer | shape | relative energy (kcal/mol) |
| --- | --- | --- |
| 1 | O1-C2-O3-H6 -1°; O1-C2-N4-S5 178°; C2-N4-S5-H8 88° | 0.00 |
| 2 | O1-C2-O3-H6 178°; O1-C2-N4-S5 -178°; C2-N4-S5-H8 -92° | 1.55 |
| 3 | O1-C2-O3-H6 0°; O1-C2-N4-S5 2°; C2-N4-S5-H8 -3° | 3.89 |

### CCO[C@H]1CO[C@@H]2CCS[C@]2([Si](C)(C)C)C1

| conformer | shape | relative energy (kcal/mol) |
| --- | --- | --- |
| 1 | C1-C2-O3-C4 163°; C2-O3-C4-C5 61°; S10-C11-Si12-C13 -87°; O3 on C4 axial; C8 on C7 axial; S10 on C11 equatorial; Si12 on C11 axial | 0.00 |
| 2 | C1-C2-O3-C4 -174°; C2-O3-C4-C5 162°; S10-C11-Si12-C13 -64° | 0.06 |
| 3 | C1-C2-O3-C4 179°; C2-O3-C4-C5 79°; S10-C11-Si12-C13 62° | 0.11 |
| 4 | C1-C2-O3-C4 177°; C2-O3-C4-C5 72°; S10-C11-Si12-C13 -65° | 0.63 |
| 5 | C1-C2-O3-C4 84°; C2-O3-C4-C5 83°; S10-C11-Si12-C13 -59° | 1.27 |

### CCO[C@H]1CO[C@@H]2CCS[C@@]2([Si](C)(C)C)C1

| conformer | shape | relative energy (kcal/mol) |
| --- | --- | --- |
| 1 | C1-C2-O3-C4 -176°; C2-O3-C4-C5 163°; S10-C11-Si12-C13 -153°; O3 on C4 equatorial; C8 on C7 equatorial; S10 on C11 equatorial; Si12 on C11 axial | 0.00 |
| 2 | C1-C2-O3-C4 175°; C2-O3-C4-C5 77°; S10-C11-Si12-C13 -36°; O3 on C4 equatorial; C8 on C7 equatorial; S10 on C11 equatorial; Si12 on C11 axial | 0.43 |
| 3 | C1-C2-O3-C4 -80°; C2-O3-C4-C5 155°; S10-C11-Si12-C13 -152°; O3 on C4 equatorial; C8 on C7 equatorial; S10 on C11 equatorial; Si12 on C11 axial | 0.94 |
| 4 | C1-C2-O3-C4 81°; C2-O3-C4-C5 93°; S10-C11-Si12-C13 85°; O3 on C4 equatorial; C8 on C7 equatorial; S10 on C11 equatorial; Si12 on C11 axial | 1.11 |
| 5 | C1-C2-O3-C4 109°; C2-O3-C4-C5 169°; S10-C11-Si12-C13 -155°; O3 on C4 equatorial; C8 on C7 equatorial; S10 on C11 equatorial; Si12 on C11 axial | 1.61 |